Geometry, computed (isolated molecules, Å, at the energy minimum):

C[Si](C)(C)[C@@H]1[C@@H](NN)CC[C@@]2(C(=O)Oc3nnn[nH]3)CC[C@H]12, C13H24N6O2Si

Rotational constants (GHz): 0.352, 0.227, 0.201

46
C[Si](C)(C)[C@@H]1[C@@H](NN)CC[C@@]2(C(=O)Oc3nnn[nH]3)CC[C@H]12 C13H24N6O2Si
Si -1.2850 1.4076 -0.5768
H -0.9719 -3.3816 0.9833
C -1.1592 1.7885 1.2529
H 2.3885 0.7361 3.1243
H -0.1987 1.5232 1.6956
H -3.7345 1.0777 -0.5875
H 2.6286 -2.2098 -2.0814
H -1.3043 2.8579 1.4159
N -2.6428 -1.2875 0.5646
C 0.4277 -0.9235 -1.4648
H 0.8366 2.6232 -1.1507
H 0.2122 -1.8318 -2.0366
H 1.7983 0.7505 -1.9838
H -1.0538 -3.1794 -0.7520
C -0.1748 2.5554 -1.5495
C 1.4292 -1.4618 -0.4146
O 1.7527 -0.8553 1.9082
H -3.1293 -1.7707 -0.1809
H -0.6032 3.5596 -1.5196
N 2.5536 1.5411 2.5451
C -0.6299 -2.7518 0.1608
C 1.5835 -0.2739 -2.2594
N 3.0400 3.5211 2.0030
C 2.5176 -1.2780 -1.5300
H 1.2335 -3.5889 -0.5877
H -1.6741 -0.7003 -1.6685
H 3.4953 -0.9209 -1.2162
H 1.5223 -0.3555 -3.3419
H -2.4835 -2.6461 2.0627
H 1.3366 -3.0354 1.0792
H -3.3241 2.7632 -0.9385
N 2.7219 2.8743 0.8481
H -0.7494 -0.8753 1.2050
C -3.0422 1.7253 -1.1246
N -3.0773 -1.8695 1.7886
C 2.4274 1.6572 1.2184
C -1.2050 -1.3269 0.3190
H -1.9395 1.2580 1.8006
H -3.1584 1.5396 -2.1943
C 0.9219 -2.8033 0.1009
C 1.7349 -0.5528 0.7448
O 2.0586 0.7171 0.3284
N 2.9443 2.7400 3.0224
H -0.1132 2.2589 -2.5981
H -2.9966 -1.1606 2.5048
C -0.9144 -0.4346 -0.9193

C[Si](C)(C)[C@@H]1[C@@H](NN)CC[C@]2(C(=O)Oc3nnn[nH]3)CC[C@H]12, C13H24N6O2Si

Rotational constants (GHz): 0.434, 0.156, 0.145

46
C[Si](C)(C)[C@@H]1[C@@H](NN)CC[C@]2(C(=O)Oc3nnn[nH]3)CC[C@H]12 C13H24N6O2Si
C 0.9972 1.3595 0.0303
N 2.5706 0.7825 1.7281
C -0.1171 -2.0423 -1.8196
H 0.5495 2.2619 -0.4031
C 0.8264 0.2952 -2.2371
H 2.5705 1.2615 -1.4427
H -2.0628 3.1410 0.6148
H -2.9764 0.9385 -1.0042
C -0.3682 -0.5685 -1.8264
H 0.6657 1.9765 3.6117
H 2.4944 2.5375 0.7310
H -2.0849 3.5536 2.3269
Si -1.0900 1.3142 2.0025
N 0.8943 -4.7225 -1.6508
H -1.6239 -0.8894 -0.0899
H -0.8286 1.5356 4.4492
N 1.8498 1.8535 1.1122
H -3.3177 0.3821 1.3432
H 2.2031 -0.2801 -0.6693
H -0.1079 -4.8014 -1.6399
H 1.3723 -0.1841 -3.0497
C 1.6416 -3.6161 -1.7380
C -1.4906 3.0821 1.5420
H -2.3974 -0.9493 -2.5392
N 1.7324 -5.7760 -1.5924
H -2.4879 -0.6895 2.4718
H -3.2624 0.7777 3.0583
C -0.1111 0.4775 0.6079
O -0.9613 -2.8975 -1.7793
C -2.6862 0.3572 2.2322
H -1.5214 1.8108 -1.5129
H 0.4326 1.2318 -2.6389
H 0.2358 0.2754 3.8221
H -1.5730 0.2935 -3.5171
H 3.4622 0.6225 1.2730
N 2.9249 -5.2915 -1.6433
C 1.7567 0.6289 -1.0761
H 2.7502 1.0471 2.6861
H -0.5772 3.6654 1.4202
O 1.2260 -2.3374 -1.8138
C -1.0195 -0.0694 -0.4820
C -1.6809 -0.1314 -2.5210
H 0.3943 -0.3782 1.0734
N 2.9084 -3.9336 -1.7353
C -0.1641 1.2712 3.6243
C -1.9483 0.8239 -1.3393